# Geometry (calculated, isolated molecules, Å, at the energy minimum)

## CN(c1nn[nH]n1)[C@]1(S(C)(=O)=O)CCS[C@@H](C=O)[C@H](O[C@@H]2CS2)C1, C12H19N5O4S3

Rotational constants (GHz): 0.235, 0.185, 0.152

43
CN(c1nn[nH]n1)[C@]1(S(C)(=O)=O)CCS[C@@H](C=O)[C@H](O[C@@H]2CS2)C1 C12H19N5O4S3
C -0.078 0.103 0.635
S -3.347 0.295 2.010
C 1.864 -2.003 -1.972
H 3.018 1.931 -1.384
H -2.650 2.279 0.716
H 1.333 0.577 -2.518
C 1.345 3.631 0.548
H -2.940 -1.766 -1.929
C 0.392 -0.307 -0.780
N 1.001 -4.558 0.922
S -1.103 -0.411 -1.868
C 1.137 2.290 1.211
H 1.282 -2.689 -2.586
H -4.201 2.524 2.687
O -0.647 -0.747 -3.190
C 0.811 -2.610 0.064
H 2.108 4.266 1.026
C 2.591 1.070 -0.871
H 2.120 -1.145 -2.576
C -3.304 1.933 2.803
H -0.623 2.096 -0.020
C -2.385 1.829 1.666
N 1.108 -1.573 -0.788
N -0.109 -2.629 1.027
N 0.074 -3.852 1.517
C -2.061 -1.778 -1.287
O -1.045 1.876 1.971
N 1.489 -3.791 -0.019
O 0.785 3.979 -0.464
H 1.155 2.435 2.294
H -2.345 -1.635 -0.249
H -1.502 -2.698 -1.426
S 2.656 1.341 0.920
H 3.259 0.222 -1.025
C -0.188 1.607 0.851
H 0.627 1.719 -1.438
H -2.846 1.951 3.781
C 1.213 0.803 -1.459
H -0.461 -4.208 2.290
H 2.771 -2.504 -1.648
H 0.614 -0.309 1.364
H -1.046 -0.333 0.853
O -1.871 0.789 -1.663

## C1CC[C@H]2CNC[C@H]3CCCC[C@]23CC1, C14H25N

Rotational constants (GHz): 0.814, 0.591, 0.439

40
C1CC[C@H]2CNC[C@H]3CCCC[C@]23CC1 C14H25N
H 3.190 0.160 0.796
C -0.672 2.281 -0.511
C -0.551 0.798 -2.441
N -1.066 2.054 -1.899
H 1.737 -0.841 -0.770
H 2.614 1.461 2.672
H 1.553 0.881 -0.815
C -0.793 1.465 1.908
C -0.570 -1.399 0.737
H 0.465 0.191 3.124
H 1.810 2.241 1.328
H -0.192 -1.293 1.754
H -0.787 -1.831 -3.143
H -2.078 2.023 -1.937
C 1.812 1.335 1.942
H -0.395 -3.545 0.768
H -1.864 -0.506 -1.401
H -1.707 -3.025 -1.227
H 2.020 -0.783 1.687
H 0.773 -1.670 -2.372
C -0.301 -1.712 -2.172
C -0.620 -2.908 -1.280
H -1.004 2.537 1.968
H -1.993 0.857 0.284
H -1.663 -1.433 0.814
H 1.012 -2.734 0.118
C 2.135 0.120 1.080
H 0.514 0.920 -2.648
H 0.380 2.572 -0.492
C -0.081 -2.714 0.134
H -0.224 -3.826 -1.717
H -1.605 0.983 2.455
H -1.236 3.141 -0.146
H -1.034 0.626 -3.405
C 1.330 0.002 -0.210
H 0.496 1.877 3.548
C -0.777 -0.410 -1.534
C -0.199 -0.175 -0.111
C 0.495 1.195 2.695
C -0.927 1.084 0.416

## C1CC[C@H]2CNC[C@H]3CCCC[C@@]23CC1, C14H25N

Rotational constants (GHz): 0.890, 0.531, 0.426

40
C1CC[C@H]2CNC[C@H]3CCCC[C@@]23CC1 C14H25N
H 1.770 -1.653 -0.850
H -2.500 -1.494 1.442
C 0.099 0.184 0.099
C -0.834 2.327 1.168
C 0.295 -0.988 -3.126
H 1.806 2.423 0.214
H 2.569 2.022 1.738
N -1.662 -1.337 1.990
H -1.463 -0.084 -2.220
H 0.328 -1.944 1.965
H -0.827 2.920 0.252
H 1.325 -0.670 -3.318
H 1.368 0.800 -1.542
H -0.147 -1.200 -4.102
C -1.452 0.098 2.128
C -0.230 -1.317 -0.044
H -1.667 2.705 1.767
C 0.483 2.549 1.909
H 0.657 3.618 2.037
C -0.441 0.195 -2.491
C 1.648 1.907 1.164
C 0.782 -2.118 -0.873
H 0.904 -3.109 -0.430
H 2.234 -0.020 0.391
H -1.961 0.792 0.172
C 1.384 0.422 0.914
H -2.357 0.538 2.552
H -1.183 -1.362 -0.585
H 0.425 2.123 2.913
C -0.542 -1.968 1.303
H 1.321 -0.079 1.882
H -0.538 0.966 -3.258
C 0.322 -2.283 -2.319
H -0.785 -3.020 1.145
H -0.664 0.237 2.871
H 0.969 -2.997 -2.834
C -1.089 0.851 0.838
C 0.299 0.818 -1.302
H 0.035 1.873 -1.249
H -0.680 -2.724 -2.310

## C1CC[C@H]2CNC[C@@H]3CCCC[C@]23CC1, C14H25N

Rotational constants (GHz): 0.854, 0.587, 0.472

40
C1CC[C@H]2CNC[C@@H]3CCCC[C@]23CC1 C14H25N
H 2.932 1.819 0.143
H 0.186 -2.341 3.132
H -3.247 0.782 -0.726
H -0.802 3.019 0.131
H 0.649 -0.419 -1.413
C -0.011 2.242 -1.683
C 0.566 -1.805 2.260
H 2.300 0.586 -0.907
C -1.322 0.930 0.220
C -0.087 0.043 0.559
H -1.480 -2.302 -0.386
H -2.730 -1.046 -2.063
H 1.349 3.449 -0.573
C 0.230 -0.969 -0.572
H 0.789 1.785 1.467
H 2.216 -1.516 0.063
C 1.141 0.930 0.880
H -0.056 -3.364 0.914
H -1.713 1.262 1.189
H 1.507 -1.346 2.570
H 2.067 2.715 -1.990
C 0.841 -2.775 1.118
H 1.621 -3.483 1.403
C -1.065 2.227 -0.575
C -2.446 0.110 -0.416
C 1.261 -2.012 -0.133
H -0.268 3.046 -2.376
H -0.732 -2.256 -1.986
H 1.802 0.372 1.545
H -1.416 -1.206 1.732
C -0.440 -0.731 1.852
N -1.954 -0.614 -1.579
H 1.437 -2.706 -0.959
C -1.020 -1.638 -1.133
H -2.872 -0.580 0.329
H -2.025 2.525 -1.003
C 2.003 1.430 -0.281
H -0.049 1.320 -2.262
C 1.392 2.521 -1.153
H -0.550 -0.003 2.661